Deprotonation enthalpies, computed (isolated molecules, 298.15 K, ±2 kJ/mol):

C#CCC(CC(C)=O)OC(C)=O:

| ion formed | atom | deprotonation enthalpy (kJ/mol) |
| --- | --- | --- |
| C#CCC([CH-]C(C)=O)OC(C)=O | C | 1486.8 |
| C#CCC(CC([CH2-])=O)OC(C)=O | C | 1503.8 |
| C#CCC(CC(C)=O)OC([CH2-])=O | C | 1519.2 |
| [C-]#CCC(CC(C)=O)OC(C)=O | C | 1544.7 |

CC(=O)c1nc(S)c[nH]1:

| ion formed | atom | deprotonation enthalpy (kJ/mol) |
| --- | --- | --- |
| CC(=O)c1nc(S)c[n-]1 | N | 1404.1 |
| CC(=O)c1nc([S-])c[nH]1 | S | 1414.3 |
| [CH2-]C(=O)c1nc(S)c[nH]1 | C | 1481.1 |

CC(=O)c1cccc(OCS(C)(=O)=O)c1:

| ion formed | atom | deprotonation enthalpy (kJ/mol) |
| --- | --- | --- |
| CC(=O)c1cccc(O[CH-]S(C)(=O)=O)c1 | C | 1480.7 |
| [CH2-]S(=O)(=O)COc1cccc(C(C)=O)c1 | C | 1483.4 |
| [CH2-]C(=O)c1cccc(OCS(C)(=O)=O)c1 | C | 1499.0 |